Conformers (calculated, gas phase, atoms numbered as in the SMILES, hydrogens last, from a machine-learned potential, ±0.4 kJ/mol)

CP(C)C(O)(O)Cc1ccc(Cl)cc1

conformer	shape	ΔE (kJ/mol)
1	C1-P2-C4-O5 179°; P2-C4-O5-H21 -56°; P2-C4-O6-H22 -177°; P2-C4-C7-C8 171°; C4-C7-C8-C9 82°	0.0
2	C1-P2-C4-O5 68°; P2-C4-O5-H21 170°; P2-C4-O6-H22 69°; P2-C4-C7-C8 -168°; C4-C7-C8-C9 -85°	1.0
3	C1-P2-C4-O5 -44°; P2-C4-O5-H21 174°; P2-C4-O6-H22 70°; P2-C4-C7-C8 -175°; C4-C7-C8-C9 93°	2.0
4	C1-P2-C4-O5 65°; P2-C4-O5-H21 -57°; P2-C4-O6-H22 -174°; P2-C4-C7-C8 -57°; C4-C7-C8-C9 -75°	4.8
5	C1-P2-C4-O5 -59°; P2-C4-O5-H21 -161°; P2-C4-O6-H22 45°; P2-C4-C7-C8 -59°; C4-C7-C8-C9 -60°	10.0

CN(C1CCNCC1)[C@]1(C#N)Sc2nccnc2[C@@H]1F

conformer	shape	ΔE (kJ/mol)
1	C1-N2-C3-C4 79°; C1-N2-C9-C10 61°; N2 on C3 equatorial	0.0
2	C1-N2-C3-C4 55°; C1-N2-C9-C10 166°; N2 on C3 equatorial	0.1
3	C1-N2-C3-C4 74°; C1-N2-C9-C10 180°; N2 on C3 equatorial	2.2
4	C1-N2-C3-C4 39°; C1-N2-C9-C10 30°; N2 on C3 equatorial	5.2
5	C1-N2-C3-C4 64°; C1-N2-C9-C10 175°; N2 on C3 equatorial	9.7